**Bonds broken and formed (computed, gas phase, 298.15 K, bond dissociation enthalpies in kJ/mol, ±2 kJ/mol)**

CC(=O)NN1CCOC(C(C)=O)C1 + CCl (chloromethane) → CNC(C)=O (N-methylacetamide) + CC(=O)C1CN(Cl)CCO1; broken N-N in CC(=O)NN1CCOC(C(C)=O)C1 298.8, C-Cl in CCl (chloromethane) 349.7; formed N-C in CNC(C)=O (N-methylacetamide) 394.4, N-Cl in CC(=O)C1CN(Cl)CCO1 244.2; ΔH 648.5 - 638.6 = 9.9 kJ/mol

CC(=O)NN1CCOC(F)C1 + [H][H] (hydrogen) → CC=O (acetaldehyde) + NN1CCOC(F)C1; broken C-N in CC(=O)NN1CCOC(F)C1 318.1, H-H in [H][H] (hydrogen) 435.4; formed C-H in CC=O (acetaldehyde) 372.9, N-H in NN1CCOC(F)C1 343.3; ΔH 753.5 - 716.2 = 37.3 kJ/mol